Relaxed molecules: calculated positions (Å); atoms in no particular order

31
C11H15O4P
H -0.054 1.730 3.149
O 1.478 -0.153 -2.300
H -2.289 1.014 2.173
H -0.472 2.391 -2.207
C 1.898 -2.478 -0.399
H -3.812 1.318 0.258
H 2.771 -1.861 -0.609
H -0.996 -0.155 -1.443
C 0.402 1.317 2.248
O -0.825 -1.087 -1.641
P 0.590 -1.303 -2.312
O 1.124 -2.612 -1.613
H 0.195 -2.420 1.004
C 1.103 -1.898 0.721
H -0.428 -2.492 -3.782
C 0.724 -0.165 2.495
O 0.264 -1.827 -3.764
H 1.327 -0.236 3.403
C -0.880 2.100 -1.250
H 1.334 1.860 2.082
H 2.365 -0.269 1.022
C -2.247 1.888 -1.102
C -0.023 1.916 -0.166
H -0.198 -0.721 2.675
H -2.913 2.028 -1.941
C -2.751 1.488 0.135
C -0.517 1.532 1.078
C -1.892 1.317 1.213
H 2.218 -3.493 -0.177
C 1.467 -0.784 1.354
H 1.041 2.058 -0.303

Bonds of each atom but hydrogen, with their lengths:
O2: P11 1.453
C5: H7 1.089, O12 1.446, C14 1.491, H29 1.087
C9: H1 1.091, C16 1.537, H20 1.091, C27 1.503
O10: H8 0.968, P11 1.581
P11: O2 1.453, O10 1.581, O12 1.577, O17 1.578
O12: C5 1.446, P11 1.577
C14: C5 1.491, H13 1.085, C30 1.332
C16: C9 1.537, H18 1.092, H24 1.092, C30 1.496
O17: P11 1.578, H15 0.960
C19: H4 1.080, C22 1.391, C23 1.394
C22: C19 1.391, H25 1.080, C26 1.394
C23: C19 1.394, C27 1.392, H31 1.082
C26: H6 1.082, C22 1.394, C28 1.389
C27: C9 1.503, C23 1.392, C28 1.398
C28: H3 1.082, C26 1.389, C27 1.398
C30: C14 1.332, C16 1.496, H21 1.087

Double bonds: O2=P11, C14=C30
Aromatic bonds: C19:C22, C19:C23, C22:C26, C23:C27, C26:C28, C27:C28

SMILES: O=P(O)(O)OC/C=C/CCc1ccccc1

Atoms in the order of the SMILES: O2, P11, O10, O17, O12, C5, C14, C30, C16, C9, C27, C28, C26, C22, C19, C23


16
C6H8O2
C 0.305 -1.419 -1.836
H 0.935 -1.217 -2.689
C 0.505 1.723 0.800
O 1.235 3.833 1.592
H -1.039 -2.775 -0.890
H -0.127 -1.430 0.755
C 0.561 2.840 1.748
H 1.103 1.786 -0.099
C -0.428 -0.532 0.203
H -0.071 2.723 2.648
O 0.360 -0.389 -0.957
H -1.481 -0.658 -0.071
H -0.332 -3.267 -2.525
C -0.401 -2.545 -1.728
C -0.271 0.670 1.066
H -0.850 0.658 1.984

Bonds of each atom but hydrogen, with their lengths:
C1: H2 1.079, O11 1.355, C14 1.333
C3: C7 1.466, H8 1.082, C15 1.335
O4: C7 1.210
C7: C3 1.466, O4 1.210, H10 1.106
C9: H6 1.096, O11 1.410, H12 1.095, C15 1.488
O11: C1 1.355, C9 1.410
C14: C1 1.333, H5 1.078, H13 1.078
C15: C3 1.335, C9 1.488, H16 1.085

Double bonds: C1=C14, C3=C15, O4=C7

SMILES: C=COC/C=C/C=O

Atoms in the order of the SMILES: C14, C1, O11, C9, C15, C3, C7, O4